Reaction enthalpies from bond strengths (calculated, isolated molecules, 298.15 K, bond dissociation enthalpies in kcal/mol, machine-learned potential, ±0.5 kcal/mol)

CC#CC[N+](=O)[O-] + ammonia (N) → N[N+](=O)[O-] + CC#CC; broken N-C in CC#CC[N+](=O)[O-] 45.7, N-H in ammonia (N) 107.2; formed N-N in N[N+](=O)[O-] 51.5, C-H in CC#CC 90.8; ΔH 152.9 - 142.3 = 10.6 kcal/mol

N=C(N)CCF + hydrogen peroxide (OO) → hydroxylamine (NO) + N=C(O)CCF; broken N-C in N=C(N)CCF 96.9, O-O in hydrogen peroxide (OO) 50.1; formed N-O in hydroxylamine (NO) 63.6, C-O in N=C(O)CCF 107.3; ΔH 147.0 - 170.9 = -23.9 kcal/mol

COC(=O)c1cnc(OC(C)=O)nc1 + water (O) → CC(=O)Oc1ncc(C(=O)O)cn1 + methanol (CO); broken C-O in COC(=O)c1cnc(OC(C)=O)nc1 101.8, O-H in water (O) 118.6; formed C-O in CC(=O)Oc1ncc(C(=O)O)cn1 110.3, O-H in methanol (CO) 104.7; ΔH 220.4 - 215.0 = 5.4 kcal/mol

NC(=O)CC(=O)NCC=O + hydrogen ([H][H]) → O=CCNC=O + acetamide (CC(N)=O); broken C-C in NC(=O)CC(=O)NCC=O 87.4, H-H in hydrogen ([H][H]) 104.1; formed C-H in O=CCNC=O 95.0, C-H in acetamide (CC(N)=O) 98.5; ΔH 191.5 - 193.5 = -2.0 kcal/mol